Enthalpies of isomers of C11H18FNO3 (computed, gas phase, 298.15 K, ±3 kJ/mol)

isomer: ΔH relative to the lowest isomer listed (kJ/mol)
O=C(O)[C@H]1CC[C@@H]2COCN[C@H]2C[C@@H](F)C1: 0
COC(=O)[C@H]1CCC[C@@](F)(C(C)=O)CCN1: 13
CCO[C@]1([N+](=O)[O-])C[C@H]2CCC[C@@H]2C[C@H]1F: 248